## Enthalpies of homolysis of CCc1cccnc1C, calculated (gas phase, 298.15 K, machine-learned potential, ±0.5 kcal/mol)

bond: radicals formed, enthalpy of homolysis (kcal/mol)
C-C: [CH3] + [CH2]c1cccnc1C, 77.2
C-C: [CH2]C + Cc1[c]cccn1, 101.8
C-C: CCc1[c]nccc1 + [CH3], 98.8
C-H: [CH2]Cc1cccnc1C + [H], 101.4
C-H: C[CH]c1cccnc1C + [H], 87.1
C-H: CCc1[c]ccnc1C + [H], 111.4
C-H: CCc1c[c]cnc1C + [H], 113.2
C-H: CCc1cc[c]nc1C + [H], 107.2
C-H: [CH2]c1ncccc1CC + [H], 90.7